Reaction thermochemistry, calculated (isolated molecules, 298.15 K, ±0.5 to 1.2 kcal/mol)

| reaction | reaction enthalpy (kcal/mol) | Gibbs energy of reaction (kcal/mol) | log10 K |
| --- | --- | --- | --- |
| O=Cc1cccc(C(=O)OCF)c1 + chlorine, ClCl -> O=Cc1cc(C(=O)OCF)ccc1Cl + hydrogen chloride, Cl | -25.5 | -25.2 | 18.5 |
| O=Cc1cccc(C(=O)OCF)c1 + hydrogen peroxide, OO -> O=C(O)c1cccc(C(=O)OCF)c1 + water, O | -87.2 | -85.8 | 62.9 |
| O=Cc1cccc(C(=O)OCF)c1 + nitric acid, O[N+](=O)[O-] -> O=Cc1ccc([N+](=O)[O-])c(C(=O)OCF)c1 + water, O | -21.6 | -20.2 | 14.8 |
| O=Cc1cccc(C(=O)OCF)c1 + water, O -> O=Cc1cccc(C(=O)O)c1 + OCF | -0.4 | -1.8 | 1.3 |
| CC(=O)Nc1cc(OC2c3c(Cl)ncnc3COC2CN)ccn1 + chlorine, ClCl -> CC(=O)Nc1cc(OC2c3c(Cl)ncnc3COC2C(N)Cl)ccn1 + hydrogen chloride, Cl | -32.2 | -31.6 | 23.2 |
| CC(=O)Nc1cc(OC2c3c(Cl)ncnc3COC2CN)ccn1 + chlorine, ClCl -> CC(=O)Nc1cc(OC2c3c(Cl)ncnc3COC2CN)cc(Cl)n1 + hydrogen chloride, Cl | -28.9 | -28.5 | 20.9 |
| CC(=O)Nc1cc(OC2c3c(Cl)ncnc3COC2CN)ccn1 + methane, C -> ethane, CC + NCC1OCc2ncnc(Cl)c2C1Oc1ccnc(NC=O)c1 | 7.5 | 7.4 | -5.4 |
| CC(=O)Nc1cc(OC2c3c(Cl)ncnc3COC2CN)ccn1 + chlorine, ClCl -> CC(=O)Nc1cc(OC2c3c(Cl)ncnc3COC2(Cl)CN)ccn1 + hydrogen chloride, Cl | -31.5 | -30.9 | 22.6 |
| ONC1CCCN1 + chlorine, ClCl -> ONC1NCCC1Cl + hydrogen chloride, Cl | -30.3 | -30.0 | 22.0 |
| ONC1CCCN1 + chlorine, ClCl -> ONC1CC(Cl)CN1 + hydrogen chloride, Cl | -31.4 | -30.7 | 22.5 |
| NCC=CC(=O)CBr + hydrogen, [H][H] -> NCCCC(=O)CBr | -28.4 | -18.7 | 13.7 |
| NCC=CC(=O)CBr + ammonia, N -> NCC=CC(=O)CN + hydrogen bromide, Br | 2.3 | 2.4 | -1.7 |
| NCC=CC(=O)CBr + hydrogen cyanide, C#N -> N#CC(O)(C=CCN)CBr | -9.5 | 2.0 | -1.5 |
| NCC=CC(=O)CBr + hydroxylamine, NO -> NCC=CC(CBr)=NO + water, O | -12.6 | -10.5 | 7.7 |
| C=C(C)C(C)N=[N+]=[N-] + hydrogen, [H][H] -> CC(C)C(C)N=[N+]=[N-] | -28.4 | -19.5 | 14.3 |
| C=C(C)C(C)N=[N+]=[N-] + water, O -> CC(N=[N+]=[N-])C(C)(C)O | -13.9 | -1.9 | 1.4 |
| C=C(C)C(C)N=[N+]=[N-] + acetylene, C#C -> C=C(C)C(C)n1ccnn1 | -65.5 | -52.6 | 38.6 |
| C=C(C)C(C)N=[N+]=[N-] + hydrogen bromide, Br -> CC(CBr)C(C)N=[N+]=[N-] | -15.4 | -4.3 | 3.2 |
| COC(=O)c1cc(N(C)C)ccc1S + water, O -> CN(C)c1ccc(S)c(C(=O)O)c1 + methanol, CO | 4.8 | 3.5 | -2.6 |
| COC(=O)c1cc(N(C)C)ccc1S + chlorine, ClCl -> CN(C)c1ccc(S)c(C(=O)OCCl)c1 + hydrogen chloride, Cl | -28.2 | -27.5 | 20.1 |
| COC(=O)c1cc(N(C)C)ccc1S + chlorine, ClCl -> COC(=O)c1cc(N(C)CCl)ccc1S + hydrogen chloride, Cl | -33.2 | -32.3 | 23.7 |
| COC(=O)c1cc(N(C)C)ccc1S + methane, C -> methyl formate, COC=O + Cc1cc(N(C)C)ccc1S | 8.3 | 5.2 | -3.8 |
| CCCCC(C)N + methane, C -> ethane, CC + CCCC(C)N | 2.4 | 1.8 | -1.3 |
| CCCCC(C)N + chlorine, ClCl -> CC(N)CCC(C)Cl + hydrogen chloride, Cl | -32.0 | -31.1 | 22.8 |
| CCCCC(C)N + chlorine, ClCl -> CCCCC(N)CCl + hydrogen chloride, Cl | -29.2 | -28.4 | 20.8 |
| CCCCC(C)N + methane, C -> ethane, CC + CCCCCN | 5.7 | 4.6 | -3.3 |
| CC(C)(C)c1cc(C=O)ccn1 + hydrogen, [H][H] -> CC(C)(C)c1cc(CO)ccn1 | -15.5 | -7.2 | 5.3 |
| CC(C)(C)c1cc(C=O)ccn1 + methane, C -> ethane, CC + CC(C)c1cc(C=O)ccn1 | 4.4 | 2.7 | -2.0 |
| CC(C)(C)c1cc(C=O)ccn1 + hydroxylamine, NO -> CC(C)(C)c1cc(C=NO)ccn1 + water, O | -13.7 | -12.4 | 9.1 |
| CC(C)(C)c1cc(C=O)ccn1 + nitric acid, O[N+](=O)[O-] -> CC(C)(C)c1nccc(C=O)c1[N+](=O)[O-] + water, O | -18.9 | -17.4 | 12.8 |